**Enthalpies of isomers (computed, isolated molecules, 298.15 K)**

**C5H6BNO4S (±0.5 kcal/mol)**

isomer: enthalpy above the lowest of these (kcal/mol)
- Cc1cnsc1B(O)OC(=O)O: 19.1
- O=C(O)N(B(O)O)c1cccs1: 0.0
- COC(=O)c1cnsc1B(O)O: 24.1

**C12H14N2 (±0.6 kcal/mol)**

- NC/C=C/C=C/C=C/c1ccncc1: 33.2
- C(=C\c1ccncc1)/C=N/C1CCC1: 40.0
- C=C[C@@](N)(C#N)CCc1ccccc1: 17.2
- CC(C)C(=N)Cc1ccc(C#N)cc1: 6.0
- N/C=C/C=C/C=C/c1ccc(N)cc1: 21.2
- Cc1ccc(/C=C/N(C)CC#N)cc1: 21.8
- N#Cc1ccc([C@@H]2CC[C@H](N)C2)cc1: 0.0
- C=C(C)C[C@@H](N)c1ccc(C#N)cc1: 11.9
- C=C(C)/N=C/C=C/c1ccc(N)cc1: 22.9
- CN(/C=C/CC#N)Cc1ccccc1: 23.6
- C#CCCN(C)/C=C/c1ccncc1: 59.4
- C=CC[C@@](N)(C#N)c1ccc(C)cc1: 14.7

**C14H22N2O (±0.3 kcal/mol)**

- C[C@@H]1CCC[C@@H]2CCC[C@@H](Oc3c[nH]cn3)[C@@H]21: 4.3
- C[C@@H]1CCC[C@@H]2CCC[C@@H](Oc3c[nH]cn3)[C@H]21: 0.0
- C[C@@H]1CCC[C@@H]2CCC[C@H](Oc3c[nH]cn3)[C@H]21: 2.3
- C[C@@H]1CCC[C@@H]2CCC[C@H](Oc3c[nH]cn3)[C@@H]21: 4.0

**C6H8N2O3 (±0.2 kcal/mol)**

- CC(=O)O/C(CCC#N)=N\O: 0.0
- CC(=O)O/C(CCC#N)=N/O: 1.6

**C5H11ClO2 (±0.18 kcal/mol)**

- CC[C@@H](O)[C@H](O)CCl: 0.1
- CC[C@@H](O)[C@@H](O)CCl: 0.0

**C14H15F3O (±0.3 kcal/mol)**

- O[C@@H](/C=C/C1CCC1)c1ccc(C(F)(F)F)cc1: 0.0
- O[C@@H](/C=C\C1CCC1)c1ccc(C(F)(F)F)cc1: 1.5